## Calculated conformers of C=CCC(=C=O)C(=O)OC (isolated molecules, atoms numbered as in the SMILES, hydrogens last, machine-learned potential, ±0.004 eV)

| conformer | shape | relative energy (eV) |
| --- | --- | --- |
| 1 | C1-C2-C3-C4 -122°; C2-C3-C4-C5 102°; C3-C4-C7-O8 -2°; C4-C7-O9-C10 -180° | 0.000 |
| 2 | C1-C2-C3-C4 -115°; C2-C3-C4-C5 25°; C3-C4-C7-O8 1°; C4-C7-O9-C10 -180° | 0.005 |
| 3 | C1-C2-C3-C4 -4°; C2-C3-C4-C5 90°; C3-C4-C7-O8 -4°; C4-C7-O9-C10 178° | 0.012 |
| 4 | C1-C2-C3-C4 110°; C2-C3-C4-C5 100°; C3-C4-C7-O8 -5°; C4-C7-O9-C10 179° | 0.016 |